## Tautomeric equilibria, calculated (isolated molecules, 298.15 K, from a machine-learned potential, ±0.03 eV)

tautomer A                         tautomer B                         ΔH (A to B) (eV)  ΔG (A to B) (eV)
C=Cc1ccc(C(=C)O)nc1                C=Cc1ccc(C(C)=O)nc1                -0.357            -0.395
O=S(=O)(CCc1ccccc1)NC=[N+]([O-])O  O=[N+]([O-])CNS(=O)(=O)CCc1ccccc1  -0.577            -0.580